Bonds broken and formed, computed (gas phase, 298.15 K, bond dissociation enthalpies in kJ/mol, ±2 kJ/mol):

BrC1CCCCC1c1ccccc1 + Br → BrC1CCCC(c2ccccc2)C1Br + [H][H]: ΔH 55 kJ/mol
  broken: C-H in BrC1CCCCC1c1ccccc1 406, Br-H in Br 365
  formed: C-Br in BrC1CCCC(c2ccccc2)C1Br 281, H-H in [H][H] 435

Cc1ccc(C=CC(C=O)c2ccncc2)cc1 + C → CC=Cc1ccc(C)cc1 + O=CCc1ccncc1: ΔH 14 kJ/mol
  broken: C-C in Cc1ccc(C=CC(C=O)c2ccncc2)cc1 352, C-H in C 438
  formed: C-C in CC=Cc1ccc(C)cc1 424, C-H in O=CCc1ccncc1 352

CCC=NC(=O)CC1CCC1 + O → CCO + C=NC(=O)CC1CCC1: ΔH 78 kJ/mol
  broken: C-C in CCC=NC(=O)CC1CCC1 384, O-H in O 496
  formed: C-O in CCO 393, C-H in C=NC(=O)CC1CCC1 409

N=CC=O + OO → N=CC(=O)O + O: ΔH -365 kJ/mol
  broken: C-H in N=CC=O 385, O-O in OO 210
  formed: C-O in N=CC(=O)O 464, H-O in O 496